# Conformers of C[C@@H]1CC[C@@H](CCc2ccno2)CC1 (computed, gas phase, atoms numbered as in the SMILES, hydrogens last, ±0.004 eV)

conformer: shape | relative energy (eV)
1: C4-C5-C6-C7 -175°; C5-C6-C7-C8 56°; C6-C7-C8-C9 -118°; C1 on C2 equatorial; C6 on C5 equatorial | 0.000
2: C4-C5-C6-C7 -61°; C5-C6-C7-C8 -57°; C6-C7-C8-C9 -83°; C1 on C2 equatorial; C6 on C5 equatorial | 0.013
3: C4-C5-C6-C7 -173°; C5-C6-C7-C8 177°; C6-C7-C8-C9 107°; C1 on C2 equatorial; C6 on C5 equatorial | 0.026
4: C4-C5-C6-C7 -173°; C5-C6-C7-C8 178°; C6-C7-C8-C9 1°; C1 on C2 equatorial; C6 on C5 equatorial | 0.028
5: C4-C5-C6-C7 -70°; C5-C6-C7-C8 73°; C6-C7-C8-C9 -133°; C1 on C2 equatorial; C6 on C5 equatorial | 0.057